# Electron affinities of radicals, computed (isolated molecules, 298.15 K, ±0.5 kcal/mol)

radical                          anion                             electron affinity (kcal/mol)
[CH2]C(=O)OCC(C)(C)S             [CH2-]C(=O)OCC(C)(C)S             47.0
[CH2]C(=O)OCC(C)(C)[N+](=O)[O-]  [CH2-]C(=O)OCC(C)(C)[N+](=O)[O-]  51.3
[CH2]C(=O)OCC(C)(C)O             [CH2-]C(=O)OCC(C)(C)O             51.8
CC(=O)OCC(C)(C)[O]               CC(=O)OCC(C)(C)[O-]               53.9
CC(=O)OCC(C)(C)[S]               CC(=O)OCC(C)(C)[S-]               56.6